Conformers of Nc1ccc(-c2cccnc2-c2cccs2)cc1, computed (gas phase, atoms numbered as in the SMILES, hydrogens last, machine-learned potential, ±0.4 kJ/mol):

{"conformer": "1", "shape": "H19-N1-C2-C3 156°; C4-C5-C6-C7 71°; N10-C11-C12-C13 13°", "delta_e_kj_per_mol": 0.00}
{"conformer": "2", "shape": "H19-N1-C2-C3 156°; C4-C5-C6-C7 -81°; N10-C11-C12-C13 -8°", "delta_e_kj_per_mol": 0.57}
{"conformer": "3", "shape": "H19-N1-C2-C3 -156°; C4-C5-C6-C7 -102°; N10-C11-C12-C13 -74°", "delta_e_kj_per_mol": 16.65}